Bond dissociation enthalpy by substituent (calculated, isolated molecules, 298.15 K, machine-learned potential, ±0.6 kcal/mol):

| substituent | molecule | product | bond dissociation enthalpy (kcal/mol) |
| --- | --- | --- | --- |
| methyl | C=Cc1cccc(C(=O)CC)c1 | C=Cc1[c]ccc(C(=O)CC)c1 + [H] | 112.3 |
| methoxy | C=Cc1cccc(C(=O)COC)c1 | C=Cc1[c]ccc(C(=O)COC)c1 + [H] | 112.3 |
| trifluoromethyl | C=Cc1cccc(C(=O)CC(F)(F)F)c1 | C=Cc1[c]ccc(C(=O)CC(F)(F)F)c1 + [H] | 112.5 |
| formyl | C=Cc1cccc(C(=O)CC=O)c1 | C=Cc1[c]ccc(C(=O)CC=O)c1 + [H] | 112.6 |
| carbamoyl | C=Cc1cccc(C(=O)CC(N)=O)c1 | C=Cc1[c]ccc(C(=O)CC(N)=O)c1 + [H] | 112.7 |